Computed reaction energies (gas phase, 298.15 K, ±3 kJ/mol)

reaction                                                                        heat of reaction (kJ/mol)  ΔG (kJ/mol)  log10 K
C#CCC(=O)C=C + hydrogen bromide, Br → C#CCC(=O)C(C)Br                           -73                        -28          4.8
C#CCC(=O)C=CC(=O)O + hydrogen bromide, Br → C#CCC(=O)C(Br)CC(=O)O               -67                        -20          3.6
C#CCC(=O)C=CCC=C + water, O → C#CCC(=O)C=CCC(C)O                                -53                        -2           0.4
C#CCC(=O)C=CCCO + chlorine, ClCl → C#CC(Cl)C(=O)C=CCCO + hydrogen chloride, Cl  -101                       -100         17.5
C#CCC(=O)C=CCCl + hydrogen chloride, Cl → C#CCC(=O)C(Cl)CCCl                    -57                        -10          1.7
C#CCC(=O)C=CCF + hydrogen chloride, Cl → C#CCC(=O)C(Cl)CCF                      -55                        -9           1.5